Computed deprotonation enthalpies of CC(=O)OCC=CC(=O)CO (gas phase, 298.15 K, ±0.5 kcal/mol)

ion formed: atom; deprotonation enthalpy (kcal/mol)
- CC(=O)OCC=CC(=O)[CH-]O: C; 350.1
- [CH2-]C(=O)OCC=CC(=O)CO: C; 360.7
- CC(=O)OCC=CC(=O)C[O-]: O; 364.7